## Vibrations of CN(C)[C@H](N)C[C@@]1(B(O)O)CC[C@@H](B(O)O)S1, C8H20B2N2O4S (computed, gas phase, harmonic)

Vibrational wavenumbers, cm⁻¹: 20, 25, 42, 83, 116, 135, 174, 192, 215, 225, 243, 250, 265, 281, 297, 308, 323, 335, 353, 357, 368, 385, 428, 438, 477, 484, 499, 508, 512, 539, 548, 563, 592, 608, 630, 646, 708, 734, 766, 803, 832, 912, 941, 953, 976, 983, 1006, 1017, 1026, 1033, 1034, 1043, 1060, 1091, 1116, 1126, 1157, 1161, 1184, 1196, 1213, 1225, 1237, 1247, 1264, 1281, 1289, 1306, 1334, 1339, 1356, 1402, 1410, 1430, 1439, 1446, 1472, 1485, 1486, 1490, 1496, 1498, 1511, 1512, 1663, 3011, 3020, 3033, 3034, 3042, 3050, 3078, 3093, 3099, 3106, 3117, 3134, 3155, 3164, 3528, 3625, 3809, 3853, 3878, 3888
Zero-point energy: 195.7 kcal/mol
Entropy at 298.15 K (vibrations below 60 cm^-1 counted as 60): 566.6 J/(mol K)
Rotational constants (GHz): 0.756, 0.271, 0.254